# Conformers, calculated (gas phase, atoms numbered as in the SMILES, hydrogens last, ±0.1 kcal/mol)

## C=C([C@@H](C)CNC)[C@@]1(C)CCCN1

conformer: shape, relative energy (kcal/mol)
1: C1-C2-C3-C4 -53°; C2-C3-C5-N6 169°; C3-C5-N6-C7 180°; C1-C2-C8-C9 -4°, 0.00
2: C1-C2-C3-C4 -76°; C2-C3-C5-N6 57°; C3-C5-N6-C7 -180°; C1-C2-C8-C9 124°, 0.12
3: C1-C2-C3-C4 -66°; C2-C3-C5-N6 172°; C3-C5-N6-C7 -178°; C1-C2-C8-C9 113°, 0.34
4: C1-C2-C3-C4 -50°; C2-C3-C5-N6 -62°; C3-C5-N6-C7 -178°; C1-C2-C8-C9 -109°, 2.05
5: C1-C2-C3-C4 -56°; C2-C3-C5-N6 172°; C3-C5-N6-C7 180°; C1-C2-C8-C9 -6°, 2.13

## C=C([C@@H](C)CNC)[C@]1(C)CCCN1

1: C1-C2-C3-C4 -62°; C2-C3-C5-N6 53°; C3-C5-N6-C7 174°; C1-C2-C8-C9 110°; hydrogen bond N13-H···N6 2.29 Å, 0.00
2: C1-C2-C3-C4 -60°; C2-C3-C5-N6 171°; C3-C5-N6-C7 -179°; C1-C2-C8-C9 115°, 0.71
3: C1-C2-C3-C4 -61°; C2-C3-C5-N6 67°; C3-C5-N6-C7 83°; C1-C2-C8-C9 115°; hydrogen bond N13-H···N6 2.15 Å, 0.92
4: C1-C2-C3-C4 -68°; C2-C3-C5-N6 57°; C3-C5-N6-C7 -179°; C1-C2-C8-C9 5°, 0.95
5: C1-C2-C3-C4 -68°; C2-C3-C5-N6 170°; C3-C5-N6-C7 -179°; C1-C2-C8-C9 2°, 1.30

## C=C([C@@H](C=O)[Si@@](C)(CC(=O)O)[C@@]1(Cl)SCC[C@@H]1Cl)S(N)(=O)=O

1: C1-C2-C3-C4 -59°; C2-C3-C4-O5 28°; C2-C3-Si6-C7 -174°; C3-Si6-C8-C9 -53°; Si6-C8-C9-O10 116°, 0.00
2: C1-C2-C3-C4 -52°; C2-C3-C4-O5 31°; C2-C3-Si6-C7 -62°; C3-Si6-C8-C9 61°; Si6-C8-C9-O10 16°, 1.12
3: C1-C2-C3-C4 126°; C2-C3-C4-O5 11°; C2-C3-Si6-C7 -114°; C3-Si6-C8-C9 -152°; Si6-C8-C9-O10 -62°; hydrogen bond N20-H···O5 1.99 Å, 1.24
4: C1-C2-C3-C4 122°; C2-C3-C4-O5 14°; C2-C3-Si6-C7 -106°; C3-Si6-C8-C9 74°; Si6-C8-C9-O10 114°; hydrogen bond N20-H···O5 1.98 Å, 2.56
5: C1-C2-C3-C4 123°; C2-C3-C4-O5 20°; C2-C3-Si6-C7 -111°; C3-Si6-C8-C9 36°; Si6-C8-C9-O10 45°; hydrogen bond N20-H···O5 2.06 Å, 4.49

## C=C([C@@H](C=O)[Si@@](C)(CC(=O)O)[C@]1(Cl)SCC[C@@H]1Cl)S(N)(=O)=O

1: C1-C2-C3-C4 -45°; C2-C3-C4-O5 11°; C2-C3-Si6-C7 1°; C3-Si6-C8-C9 -54°; Si6-C8-C9-O10 86°; hydrogen bond N20-H···O10 2.18 Å, 0.00
2: C1-C2-C3-C4 124°; C2-C3-C4-O5 14°; C2-C3-Si6-C7 -109°; C3-Si6-C8-C9 171°; Si6-C8-C9-O10 -93°; hydrogen bond N20-H···O5 1.97 Å, 1.71
3: C1-C2-C3-C4 -63°; C2-C3-C4-O5 -133°; C2-C3-Si6-C7 -61°; C3-Si6-C8-C9 -176°; Si6-C8-C9-O10 72°, 3.05
4: C1-C2-C3-C4 -53°; C2-C3-C4-O5 45°; C2-C3-Si6-C7 -2°; C3-Si6-C8-C9 56°; Si6-C8-C9-O10 114°, 4.70
5: C1-C2-C3-C4 155°; C2-C3-C4-O5 96°; C2-C3-Si6-C7 67°; C3-Si6-C8-C9 -51°; Si6-C8-C9-O10 73°; hydrogen bond N20-H···O5 2.15 Å, 5.56

## C=C([C@@H](C=O)[Si@@](C)(CC(=O)O)[C@]1(Cl)SCC[C@H]1Cl)S(N)(=O)=O

1: C1-C2-C3-C4 -63°; C2-C3-C4-O5 -134°; C2-C3-Si6-C7 -56°; C3-Si6-C8-C9 -169°; Si6-C8-C9-O10 57°, 0.00
2: C1-C2-C3-C4 -55°; C2-C3-C4-O5 32°; C2-C3-Si6-C7 -63°; C3-Si6-C8-C9 -161°; Si6-C8-C9-O10 74°, 0.43
3: C1-C2-C3-C4 122°; C2-C3-C4-O5 137°; C2-C3-Si6-C7 167°; C3-Si6-C8-C9 -51°; Si6-C8-C9-O10 99°; hydrogen bond N20-H···O10 1.90 Å, 0.88
4: C1-C2-C3-C4 -60°; C2-C3-C4-O5 39°; C2-C3-Si6-C7 -72°; C3-Si6-C8-C9 -170°; Si6-C8-C9-O10 56°, 2.28
5: C1-C2-C3-C4 -65°; C2-C3-C4-O5 139°; C2-C3-Si6-C7 176°; C3-Si6-C8-C9 -51°; Si6-C8-C9-O10 94°, 2.68

## C=C([C@@H](C=O)[Si@](C)(CC(=O)O)[C@@]1(Cl)SCC[C@@H]1Cl)S(N)(=O)=O

1: C1-C2-C3-C4 -50°; C2-C3-C4-O5 37°; C2-C3-Si6-C7 47°; C3-Si6-C8-C9 178°; Si6-C8-C9-O10 104°, 0.00
2: C1-C2-C3-C4 -57°; C2-C3-C4-O5 39°; C2-C3-Si6-C7 54°; C3-Si6-C8-C9 -41°; Si6-C8-C9-O10 112°, 0.64
3: C1-C2-C3-C4 -65°; C2-C3-C4-O5 -157°; C2-C3-Si6-C7 47°; C3-Si6-C8-C9 -56°; Si6-C8-C9-O10 -127°, 1.17
4: C1-C2-C3-C4 125°; C2-C3-C4-O5 2°; C2-C3-Si6-C7 -2°; C3-Si6-C8-C9 71°; Si6-C8-C9-O10 85°; hydrogen bond N20-H···O5 2.01 Å, 1.29
5: C1-C2-C3-C4 -69°; C2-C3-C4-O5 108°; C2-C3-Si6-C7 -49°; C3-Si6-C8-C9 179°; Si6-C8-C9-O10 -60°, 3.01